Reaction thermochemistry (calculated, gas phase, 298.15 K, from a machine-learned potential, ±0.03 eV)

reaction                                                                                             type                                             reaction enthalpy (eV)
CC(=O)Nc1ccnc(C)n1 + water (O) ⇌ acetic acid (CC(=O)O) + Cc1nccc(N)n1                                hydrolysis of the C(=O)-N bond                   0.012
CC(=O)Nc1ccnc(C)n1 + chlorine (ClCl) ⇌ CC(=O)Nc1nc(C)ncc1Cl + hydrogen chloride (Cl)                 chlorination of the aromatic ring                -1.074
CC(=O)Nc1ccnc(C)n1 + chlorine (ClCl) ⇌ CC(=O)Nc1ccnc(CCl)n1 + hydrogen chloride (Cl)                 chlorination of a saturated carbon               -1.098
CC(=O)Nc1ccnc(C)n1 + chlorine (ClCl) ⇌ Cc1nccc(NC(=O)CCl)n1 + hydrogen chloride (Cl)                 chlorination of a saturated carbon               -1.122
CC(=O)Nc1ccnc(C)n1 + chlorine (ClCl) ⇌ CC(=O)Nc1cc(Cl)nc(C)n1 + hydrogen chloride (Cl)               chlorination of the aromatic ring                -1.335
CC(=O)Nc1ccnc(C)n1 + methane (C) ⇌ ethane (CC) + Cc1nccc(NC=O)n1                                     exchange of groups with methane                  0.397
CC(=O)Nc1ccnc(C)n1 + nitric acid (O[N+](=O)[O-]) ⇌ CC(=O)Nc1cc([N+](=O)[O-])nc(C)n1 + water (O)      nitration of the aromatic ring with nitric acid  -1.159
CC(=O)Nc1ccnc(C)n1 + nitric acid (O[N+](=O)[O-]) ⇌ CC(=O)Nc1nc(C)ncc1[N+](=O)[O-] + water (O)        nitration of the aromatic ring with nitric acid  -1.014
NCNC(=O)Cc1ccc(N)cc1 + chlorine (ClCl) ⇌ NCNC(=O)C(Cl)c1ccc(N)cc1 + hydrogen chloride (Cl)           chlorination of a saturated carbon               -1.172
NCNC(=O)Cc1ccc(N)cc1 + water (O) ⇌ NCN + Nc1ccc(CC(=O)O)cc1                                          hydrolysis of the C(=O)-N bond                   0.372
NCNC(=O)Cc1ccc(N)cc1 + chlorine (ClCl) ⇌ NCNC(=O)Cc1ccc(N)cc1Cl + hydrogen chloride (Cl)             chlorination of the aromatic ring                -1.289
NCNC(=O)Cc1ccc(N)cc1 + chlorine (ClCl) ⇌ Nc1ccc(CC(=O)NC(N)Cl)cc1 + hydrogen chloride (Cl)           chlorination of a saturated carbon               -1.371
NCNC(=O)Cc1ccc(N)cc1 + nitric acid (O[N+](=O)[O-]) ⇌ NCNC(=O)Cc1ccc(N)c([N+](=O)[O-])c1 + water (O)  nitration of the aromatic ring with nitric acid  -1.307
NCNC(=O)Cc1ccc(N)cc1 + methane (C) ⇌ CCc1ccc(N)cc1 + NCNC=O                                          exchange of groups with methane                  0.450
NCNC(=O)Cc1ccc(N)cc1 + chlorine (ClCl) ⇌ NCNC(=O)Cc1ccc(N)c(Cl)c1 + hydrogen chloride (Cl)           chlorination of the aromatic ring                -1.313